A relaxed molecule, calculated positions (Å). Atoms in the order of the SMILES, hydrogens last

atom	x (Å)	y (Å)	z (Å)
C1	-2.825	-0.333	-1.235
C2	-1.531	0.074	-0.601
C3	-0.580	-0.821	-0.295
C4	0.750	-0.543	0.270
C5	1.554	0.512	-0.163
C6	2.805	0.692	0.416
N7	3.306	-0.093	1.372
C8	2.540	-1.113	1.769
C9	1.280	-1.381	1.252
C10	-1.380	1.538	-0.326
F11	-1.036	2.210	-1.503
H12	-2.966	0.203	-2.174
H13	-2.852	-1.401	-1.439
H14	-3.668	-0.079	-0.590
H15	-0.800	-1.870	-0.464
H16	1.224	1.171	-0.954
H17	3.439	1.505	0.088
H18	2.957	-1.749	2.540
H19	0.713	-2.226	1.618
H20	-2.325	1.962	0.011
H21	-0.606	1.743	0.407

Bonds of each atom but hydrogen, with their lengths:
C1: C2 1.497, H12 1.090, H13 1.088, H14 1.091
C2: C1 1.497, C3 1.341, C10 1.497
C3: C2 1.341, C4 1.472, H15 1.085
C4: C3 1.472, C5 1.395, C9 1.396
C5: C4 1.395, C6 1.390, H16 1.081
C6: C5 1.390, N7 1.335, H17 1.082
N7: C6 1.335, C8 1.336
C8: N7 1.336, C9 1.388, H18 1.083
C9: C4 1.396, C8 1.388, H19 1.081
C10: C2 1.497, F11 1.398, H20 1.089, H21 1.086
F11: C10 1.398

Double bond: C2=C3
Aromatic bonds: C4:C5, C4:C9, C5:C6, C6:N7, N7:C8, C8:C9

SMILES: C/C(=C/c1ccncc1)CF